# Reaction enthalpies from bond strengths (computed, gas phase, 298.15 K, bond dissociation enthalpies in kcal/mol, ±0.5 kcal/mol)

COc1cccc(CCO)c1 + chlorine (ClCl) -> COc1cccc(Cl)c1 + OCCCl
Broken: C-C in COc1cccc(CCO)c1 104.0, Cl-Cl in chlorine (ClCl) 57.8
Formed: C-Cl in COc1cccc(Cl)c1 96.8, C-Cl in OCCCl 86.0
ΔH = 161.8 - 182.8 = -21.0 kcal/mol

FC(F)n1ncnn1 + hydrogen sulfide (S) -> FC(F)S + c1nn[nH]n1
Broken: C-N in FC(F)n1ncnn1 101.2, S-H in hydrogen sulfide (S) 90.9
Formed: C-S in FC(F)S 75.6, N-H in c1nn[nH]n1 113.3
ΔH = 192.1 - 188.9 = 3.2 kcal/mol